Computed bond dissociation enthalpies (isolated molecules, 298.15 K, machine-learned potential, ±0.019 eV)

CCCNCSC:

| bond | radicals formed | bond dissociation enthalpy (eV) |
| --- | --- | --- |
| C-H | [CH2]CCNCSC + hydrogen atom, [H] | 4.367 |
| C-H | C[CH]CNCSC + hydrogen atom, [H] | 4.283 |
| N-H | CCC[N]CSC + hydrogen atom, [H] | 4.094 |
| C-H | [CH2]SCNCCC + hydrogen atom, [H] | 4.048 |
| C-H | CC[CH]NCSC + hydrogen atom, [H] | 4.024 |
| C-H | CCCN[CH]SC + hydrogen atom, [H] | 3.919 |
| C-C | methyl radical, [CH3] + [CH2]CNCSC | 3.879 |
| C-N | [CH2]CC + CSC[NH] | 3.614 |
| C-C | ethyl radical, [CH2]C + [CH2]NCSC | 3.565 |
| C-N | CCC[NH] + [CH2]SC | 3.304 |
| C-S | CCCNC[S] + methyl radical, [CH3] | 3.169 |
| C-S | [CH2]NCCC + C[S] | 2.901 |

CCCNC[N+](=O)[O-]:

| bond | radicals formed | bond dissociation enthalpy (eV) |
| --- | --- | --- |
| C-H | [CH2]CCNC[N+](=O)[O-] + hydrogen atom, [H] | 4.404 |
| N-H | CCC[N]C[N+](=O)[O-] + hydrogen atom, [H] | 4.386 |
| C-H | C[CH]CNC[N+](=O)[O-] + hydrogen atom, [H] | 4.296 |
| C-H | CC[CH]NC[N+](=O)[O-] + hydrogen atom, [H] | 4.080 |
| C-C | methyl radical, [CH3] + [CH2]CNC[N+](=O)[O-] | 3.900 |
| C-N | CCC[NH] + [CH2][N+](=O)[O-] | 3.805 |
| C-N | [CH2]CC + [NH]C[N+](=O)[O-] | 3.745 |
| C-C | ethyl radical, [CH2]C + [CH2]NC[N+](=O)[O-] | 3.649 |
| C-H | CCCN[CH][N+](=O)[O-] + hydrogen atom, [H] | 3.609 |
| C-N | [CH2]NCCC + O=[N+][O-] | 2.543 |

CCNCBr:

| bond | radicals formed | bond dissociation enthalpy (eV) |
| --- | --- | --- |
| C-H | [CH2]CNCBr + hydrogen atom, [H] | 4.418 |
| N-H | CC[N]CBr + hydrogen atom, [H] | 4.330 |
| C-H | CCN[CH]Br + hydrogen atom, [H] | 4.233 |
| C-H | C[CH]NCBr + hydrogen atom, [H] | 4.050 |
| C-N | CC[NH] + [CH2]Br | 3.824 |
| C-N | ethyl radical, [CH2]C + [NH]CBr | 3.810 |
| C-C | methyl radical, [CH3] + [CH2]NCBr | 3.661 |
| C-Br | [CH2]NCC + bromine atom, [Br] | 2.988 |

CCNCC(C)=O:

| bond | radicals formed | bond dissociation enthalpy (eV) |
| --- | --- | --- |
| C-H | [CH2]CNCC(C)=O + hydrogen atom, [H] | 4.416 |
| C-H | [CH2]C(=O)CNCC + hydrogen atom, [H] | 4.182 |
| N-H | CC[N]CC(C)=O + hydrogen atom, [H] | 4.129 |
| C-H | C[CH]NCC(C)=O + hydrogen atom, [H] | 3.964 |
| C-C | CCNC[C]=O + methyl radical, [CH3] | 3.638 |
| C-N | ethyl radical, [CH2]C + CC(=O)C[NH] | 3.575 |
| C-C | methyl radical, [CH3] + [CH2]NCC(C)=O | 3.559 |
| C-N | CC[NH] + [CH2]C(C)=O | 3.349 |
| C-C | [CH2]NCC + acetyl radical, C[C]=O | 3.305 |
| C-H | CCN[CH]C(C)=O + hydrogen atom, [H] | 3.264 |